Computed bond strengths (gas phase, 298.15 K, machine-learned potential, ±2 kJ/mol)

C=C(C)C1CCC=CC1c1cccs1

bond	radicals formed	bond dissociation enthalpy (kJ/mol)
C-H	C=C(C)C1CCC=CC1c1cc[c]s1 + [H]	491.2
C-H	C=C(C)C1CCC=CC1c1[c]ccs1 + [H]	482.2
C-H	C=C(C)C1CCC=CC1c1c[c]cs1 + [H]	481.9
C-H	[CH]=C(C)C1CCC=CC1c1cccs1 + [H]	468.5
C-H	C=C(C)C1CCC=[C]C1c1cccs1 + [H]	460.9
C-H	C=C(C)C1CC[C]=CC1c1cccs1 + [H]	457.9
C-C	C=[C]C1CCC=CC1c1cccs1 + [CH3]	414.4
C-H	C=C(C)C1[CH]CC=CC1c1cccs1 + [H]	413.8
C-C	C=[C]C + [CH]1CCC=CC1c1cccs1	409.3
C-C	C=C(C)C1[CH]C=CCC1 + [c]1cccs1	388.1
C-H	[CH2]C(=C)C1CCC=CC1c1cccs1 + [H]	368.6
C-H	C=C(C)[C]1CCC=CC1c1cccs1 + [H]	360.5
C-H	C=C(C)C1C[CH]C=CC1c1cccs1 + [H]	350.7
C-H	C=C(C)C1CCC=C[C]1c1cccs1 + [H]	310.2

CSc1cccc(S(=O)(=O)NCCN)c1

bond	radicals formed	bond dissociation enthalpy (kJ/mol)
C-H	CSc1cc[c]c(S(=O)(=O)NCCN)c1 + [H]	482.0
C-H	CSc1[c]c(S(=O)(=O)NCCN)ccc1 + [H]	476.4
C-H	CSc1[c]ccc(S(=O)(=O)NCCN)c1 + [H]	475.0
C-H	CSc1c[c]cc(S(=O)(=O)NCCN)c1 + [H]	472.9
N-H	CSc1cccc(S(=O)(=O)[N]CCN)c1 + [H]	427.7
N-H	CSc1cccc(S(=O)(=O)NCC[NH])c1 + [H]	416.5
C-H	[CH2]Sc1cccc(S(=O)(=O)NCCN)c1 + [H]	395.5
C-H	CSc1cccc(S(=O)(=O)NC[CH]N)c1 + [H]	390.1
C-H	CSc1cccc(S(=O)(=O)N[CH]CN)c1 + [H]	389.5
C-N	CSc1cccc(S([NH])(=O)=O)c1 + [CH2]CN	383.2
C-N	[CH2]CNS(=O)(=O)c1cccc(SC)c1 + [NH2]	366.1
C-S	C[S] + NCCNS(=O)(=O)c1c[c]ccc1	360.4
C-S	CSc1c[c]ccc1 + NCCN[S](=O)=O	352.2
C-C	[CH2]NS(=O)(=O)c1cccc(SC)c1 + [CH2]N	332.6
N-S	CSc1cccc([S](=O)=O)c1 + [NH]CCN	312.5
C-S	[CH3] + NCCNS(=O)(=O)c1cccc([S])c1	284.0